Bond lengths and angles of C[S@@](=O)C[C@H](O)[C@H](O)S (calculated, gas phase, atoms numbered as in the SMILES, hydrogens last)

{"bond": "C1-S2", "length_angstrom": 1.791}
{"bond": "S2=O3", "length_angstrom": 1.496}
{"bond": "S2-C4", "length_angstrom": 1.808}
{"bond": "C4-C5", "length_angstrom": 1.524}
{"bond": "C5-O6", "length_angstrom": 1.413}
{"bond": "C5-C7", "length_angstrom": 1.533}
{"bond": "C7-O8", "length_angstrom": 1.396}
{"bond": "C7-S9", "length_angstrom": 1.812}
{"bond": "C1-H10", "length_angstrom": 1.088}
{"bond": "C1-H11", "length_angstrom": 1.085}
{"bond": "C1-H12", "length_angstrom": 1.087}
{"bond": "C4-H13", "length_angstrom": 1.091}
{"bond": "C4-H14", "length_angstrom": 1.090}
{"bond": "C5-H15", "length_angstrom": 1.098}
{"bond": "O6-H16", "length_angstrom": 0.965}
{"bond": "C7-H17", "length_angstrom": 1.093}
{"bond": "O8-H18", "length_angstrom": 0.973}
{"bond": "S9-H19", "length_angstrom": 1.340}

{"angle": "C1-S2-O3", "value_degrees": 106.8}
{"angle": "C1-S2-C4", "value_degrees": 100.4}
{"angle": "O3-S2-C4", "value_degrees": 107.4}
{"angle": "S2-C4-C5", "value_degrees": 120.2}
{"angle": "C4-C5-O6", "value_degrees": 108.1}
{"angle": "C4-C5-C7", "value_degrees": 114.0}
{"angle": "O6-C5-C7", "value_degrees": 111.0}
{"angle": "C5-C7-O8", "value_degrees": 111.4}
{"angle": "C5-C7-S9", "value_degrees": 109.8}
{"angle": "O8-C7-S9", "value_degrees": 111.0}